# Conformers of C=C(/C=C\Br)C(C)C (computed, isolated molecules, atoms numbered as in the SMILES, hydrogens last, from a machine-learned potential, ±0.1 kcal/mol)

conformer,shape,energy above the lowest (kcal/mol)
1,C1-C2-C3-C4 -49°; C1-C2-C6-C7 -10°,0.00
2,C1-C2-C3-C4 167°; C1-C2-C6-C7 -14°,0.06
3,C1-C2-C3-C4 51°; C1-C2-C6-C7 -118°,0.19
4,C1-C2-C3-C4 -38°; C1-C2-C6-C7 21°,0.79